A distorted molecule: calculated positions (Å), relaxed positions (Å), forces (eV/Å, ±0.009) and work on the way back, half of force times distance (eV); atoms in the order of the SMILES, hydrogens last

## OCC/C(Cc1cccs1)=N/O

{"atoms": ["O", "C", "C", "C", "C", "C", "C", "C", "C", "S", "N", "O", "H", "H", "H", "H", "H", "H", "H", "H", "H", "H", "H"],
 "positions": [[-2.585, -1.105, 1.36], [-2.205, -1.997, 0.372], [-0.797, -1.692, -0.133], [-0.733, -0.413, -0.862], [0.638, 0.048, -1.39], [1.521, 0.569, -0.273], [1.259, 1.717, 0.476], [2.229, 1.9, 1.431], [3.253, 0.987, 1.429], [2.962, -0.133, 0.206], [-1.767, 0.383, -0.927], [-1.511, 1.604, -1.621], [-2.676, -0.268, 0.931], [-2.183, -3.011, 0.833], [-2.901, -2.038, -0.49], [-0.518, -2.519, -0.846], [-0.106, -1.723, 0.647], [1.159, -0.886, -1.776], [0.564, 0.727, -2.221], [0.389, 2.351, 0.3], [2.243, 2.749, 2.115], [4.112, 0.952, 2.003], [-2.36, 1.919, -1.644]],
 "relaxed_positions": [[-2.615, -1.113, 1.369], [-2.193, -2.024, 0.375], [-0.808, -1.706, -0.163], [-0.691, -0.39, -0.874], [0.662, 0.009, -1.399], [1.502, 0.585, -0.293], [1.244, 1.691, 0.469], [2.244, 1.931, 1.45], [3.243, 1.0, 1.418], [2.967, -0.166, 0.197], [-1.739, 0.338, -0.948], [-1.496, 1.561, -1.602], [-2.692, -0.263, 0.925], [-2.174, -3.004, 0.849], [-2.91, -2.06, -0.449], [-0.497, -2.495, -0.854], [-0.085, -1.707, 0.658], [1.15, -0.875, -1.81], [0.548, 0.737, -2.199], [0.364, 2.302, 0.326], [2.224, 2.755, 2.146], [4.12, 0.942, 2.038], [-2.371, 1.954, -1.626]],
 "forces": [[-0.448, -0.297, 0.837], [0.529, -1.468, -0.255], [-1.787, -1.309, -2.026], [0.428, 2.856, -0.7], [0.824, -2.404, 0.2], [-1.59, 1.468, -0.359], [-0.891, -1.101, -1.348], [1.212, 1.574, 1.865], [-1.675, 0.291, -1.037], [0.703, -1.281, -0.325], [0.961, -1.149, -0.01], [3.013, -1.975, 0.539], [-0.117, 0.879, -0.325], [-0.14, 0.689, -0.283], [0.191, 0.14, 0.439], [-0.084, 0.723, 0.493], [1.195, 0.128, 1.355], [-0.658, 0.98, 0.227], [-0.168, 0.374, -0.056], [0.314, -0.255, 0.138], [-0.074, -0.28, -0.154], [1.351, -0.053, 1.0], [-3.085, 1.472, -0.217]],
 "work": [[0.012], [0.023], [0.049], [0.046], [0.056], [0.03], [0.026], [0.051], [0.016], [0.024], [0.039], [0.07], [0.004], [0.0], [0.007], [0.006], [0.021], [0.004], [0.003], [0.004], [-0.003], [0.023], [0.041]]}

Sum of the work: 0.553 eV. Energy above the relaxed shape: 0.546 eV